# Reaction thermochemistry (computed, gas phase, 298.15 K, machine-learned potential, ±0.6 kcal/mol)

reaction: ΔH (kcal/mol)
C#Cc1cc(CO)[nH]n1 -> C#Cc1cc(C=O)[nH]n1 + [H][H]: 14.8
C#Cc1cc(C)[nH]n1 + C=O -> C#Cc1cc(C=O)[nH]n1 + C: -11.2
C#Cc1cc(C(O)C#N)[nH]n1 -> C#Cc1cc(C=O)[nH]n1 + C#N: 7.5
C#Cc1cc(C(O)OC)[nH]n1 -> C#Cc1cc(C=O)[nH]n1 + CO: 9.3
C#Cc1cc(C=NO)[nH]n1 + O -> C#Cc1cc(C=O)[nH]n1 + NO: 13.3
C#Cc1n[nH]c(C=O)c1Cl + Cl -> C#Cc1cc(C=O)[nH]n1 + ClCl: 25.1
C#Cc1cc(C(=O)O)[nH]n1 + O -> C#Cc1cc(C=O)[nH]n1 + OO: 86.9
CC#CC(CBr)C(=O)NC + O -> CC#CC(CBr)C(=O)O + CN: 10.1
C#CC(CBr)C(=O)O + CC -> CC#CC(CBr)C(=O)O + C: -7.8
C=C(C#CC)C(=O)O + Br -> CC#CC(CBr)C(=O)O: -12.0
CC#CC(CBr)C(=O)OC + O -> CC#CC(CBr)C(=O)O + CO: 5.5
C#CC + CC(CBr)C(=O)O -> CC#CC(CBr)C(=O)O + C: -2.9
CC#CC(CN)C(=O)O + Br -> CC#CC(CBr)C(=O)O + N: -2.9
CC#CC(C(=O)O)C(Cl)Br + Cl -> CC#CC(CBr)C(=O)O + ClCl: 24.6
O=C(O)C(C#CCCl)CBr + Cl -> CC#CC(CBr)C(=O)O + ClCl: 23.4
O=S(=O)(CCl)C1CSCS1 + Cl -> CS(=O)(=O)C1CSCS1 + ClCl: 22.7
CS(=O)(=O)C1(Cl)CSCS1 + Cl -> CS(=O)(=O)C1CSCS1 + ClCl: 23.9
CS(=O)(=O)C1CS(=O)CS1 + O -> CS(=O)(=O)C1CSCS1 + OO: 51.4
CS(=O)(=O)C1CSCS1=O + O -> CS(=O)(=O)C1CSCS1 + OO: 49.0
C=CN(C)C(=O)C[Si](C)(C)C + Cl -> CN(CCCl)C(=O)C[Si](C)(C)C: -11.0
CN(CCO)C(=O)C[Si](C)(C)C + Cl -> CN(CCCl)C(=O)C[Si](C)(C)C + O: -4.4
CN(C(=O)C[Si](C)(C)C)C(Cl)CCl + Cl -> CN(CCCl)C(=O)C[Si](C)(C)C + ClCl: 29.3
CNCCCl + C[Si](C)(C)CC(=O)O -> CN(CCCl)C(=O)C[Si](C)(C)C + O: -5.5
CCN(C)C(=O)C[Si](C)(C)C + CCl -> CN(CCCl)C(=O)C[Si](C)(C)C + C: -5.7
CC(=O)N(C)CCCl + C[Si](C)(C)C -> CN(CCCl)C(=O)C[Si](C)(C)C + C: -3.6
CN(CC(Cl)Cl)C(=O)C[Si](C)(C)C + Cl -> CN(CCCl)C(=O)C[Si](C)(C)C + ClCl: 27.5